Bonds broken and formed, computed (gas phase, 298.15 K, bond dissociation enthalpies in kJ/mol, from a machine-learned potential, ±2 kJ/mol)

C=C(c1ccc(C)cc1)C1CO1 + OO (hydrogen peroxide) → OC1CO1 (hydroxyoxirane) + C=C(O)c1ccc(C)cc1: ΔH -245.8 kJ/mol
  broken: C-C in C=C(c1ccc(C)cc1)C1CO1 418.2, O-O in OO (hydrogen peroxide) 209.5
  formed: C-O in OC1CO1 (hydroxyoxirane) 441.5, C-O in C=C(O)c1ccc(C)cc1 432.0

C#CC(=O)C1CO1 + N (ammonia) → NC1CO1 (aminooxirane) + C#CC=O (formylacetylene): ΔH 38.5 kJ/mol
  broken: C-C in C#CC(=O)C1CO1 367.2, N-H in N (ammonia) 448.6
  formed: C-N in NC1CO1 (aminooxirane) 407.9, C-H in C#CC=O (formylacetylene) 369.4

CC(C)C(=O)C1CO1 + O (water) → CC(CO)C(=O)C1CO1 + [H][H] (hydrogen): ΔH 85.8 kJ/mol
  broken: C-H in CC(C)C(=O)C1CO1 423.5, O-H in O (water) 496.4
  formed: C-O in CC(CO)C(=O)C1CO1 398.7, H-H in [H][H] (hydrogen) 435.4

CCC(=O)C1CO1 + BrBr (bromine) → O=C(CCBr)C1CO1 + Br (hydrogen bromide): ΔH -41.1 kJ/mol
  broken: C-H in CCC(=O)C1CO1 425.2, Br-Br in BrBr (bromine) 192.5
  formed: C-Br in O=C(CCBr)C1CO1 294.1, H-Br in Br (hydrogen bromide) 364.7

CN(C)C(=O)C1CO1 + C (methane) → CC (ethane) + CNC(=O)C1CO1: ΔH -31.3 kJ/mol
  broken: C-N in CN(C)C(=O)C1CO1 366.0, C-H in C (methane) 438.0
  formed: C-C in CC (ethane) 376.5, N-H in CNC(=O)C1CO1 458.8